Electron affinities of radicals, calculated (gas phase, 298.15 K, machine-learned potential, ±0.5 kcal/mol):

radical: anion; electron affinity (kcal/mol)
NC(=O)[C]1CCC(CF)CC1: NC(=O)[C-]1CCC(CF)CC1; 34.4
[NH]C(=O)C1CCC(CF)CC1: [NH-]C(=O)C1CCC(CF)CC1; 69.4